Computed proton affinities (gas phase, 298.15 K, ±0.5 kcal/mol):

OCN1CCNCC1

ion formed: atom; proton affinity (kcal/mol)
- OCN1CC[NH2+]CC1: N; 228.7
- OC[NH+]1CCNCC1: N; 227.4

CC(=O)CC(N)CF

- CC(=O)CC([NH3+])CF: N; 223.7

C#CC1CCN(C#N)C1

- C#CC1CCN(C#[NH+])C1: N; 208.7
- C#CC1CC[NH+](C#N)C1: N; 194.4

OC=CC=NCO

- OC=CC=[NH+]CO: N; 222.7
- OC=CC=NC[OH2+]: O; 186.2